**Bond lengths and angles of N#CCOC(=O)[C@]1(C(=O)O)CCCC[C@@H]1S(=O)(=O)Nc1cn[nH]c1 (computed, isolated molecules, atoms numbered as in the SMILES, hydrogens last)**

bond: length (Å)
N1#C2: 1.155
C2-C3: 1.467
C3-O4: 1.427
O4-C5: 1.339
C5=O6: 1.205
C5-C7: 1.529
C7-C8: 1.541
C8=O9: 1.199
C8-O10: 1.345
C7-C11: 1.535
C11-C12: 1.526
C12-C13: 1.522
C13-C14: 1.523
C14-C15: 1.529
C15-S16: 1.824
S16=O17: 1.425
S16=O18: 1.432
S16-N19: 1.647
N19-C20: 1.413
C20:C21: 1.409
C21:N22: 1.328
N22:N23: 1.343
N23:C24: 1.351
C15-C7: 1.545
C24:C20: 1.379
C3-H25: 1.087
C3-H26: 1.085
O10-H27: 0.966
C11-H28: 1.089
C11-H29: 1.086
C12-H30: 1.090
C12-H31: 1.092
C13-H32: 1.090
C13-H33: 1.092
C14-H34: 1.087
C14-H35: 1.095
C15-H36: 1.089
N19-H37: 1.013
C21-H38: 1.075
N23-H39: 1.002
C24-H40: 1.076

angle: value (degrees)
N1-C2-C3: 178.9
C2-C3-O4: 111.4
C3-O4-C5: 114.4
O4-C5-O6: 123.1
O4-C5-C7: 112.2
O6-C5-C7: 124.6
C5-C7-C8: 103.5
C5-C7-C11: 112.7
C5-C7-C15: 109.5
C8-C7-C11: 108.7
C8-C7-C15: 109.5
C11-C7-C15: 112.6
C7-C8-O9: 124.3
C7-C8-O10: 112.6